## Proton affinities, calculated (gas phase, 298.15 K, from a machine-learned potential, ±0.02 eV)

### CCOC1CCCN1

| ion formed | atom | proton affinity (eV) |
| --- | --- | --- |
| CCOC1CCC[NH2+]1 | N | 9.848 |

### CCOC1CCCO1

| ion formed | atom | proton affinity (eV) |
| --- | --- | --- |
| CC[OH+]C1CCCO1 | O | 8.755 |

### CCOC1CCCSC1

| ion formed | atom | proton affinity (eV) |
| --- | --- | --- |
| CCOC1CCC[SH+]C1 | S | 9.086 |
| CC[OH+]C1CCCSC1 | O | 8.979 |

### CCOC1CCNC1

| ion formed | atom | proton affinity (eV) |
| --- | --- | --- |
| CCOC1CC[NH2+]C1 | N | 9.997 |

### CCOC1CCOCC1

| ion formed | atom | proton affinity (eV) |
| --- | --- | --- |
| CC[OH+]C1CCOCC1 | O | 8.830 |

### CCOC1CCS1

| ion formed | atom | proton affinity (eV) |
| --- | --- | --- |
| CC[OH+]C1CCS1 | O | 8.494 |

### CCOC1CCSCN1

| ion formed | atom | proton affinity (eV) |
| --- | --- | --- |
| CCOC1CCSC[NH2+]1 | N | 9.606 |
| CCOC1CC[SH+]CN1 | S | 8.963 |

### CCOC1CNCN1

| ion formed | atom | proton affinity (eV) |
| --- | --- | --- |
| CCOC1C[NH2+]CN1 | N | 9.784 |
| CCOC1CNC[NH2+]1 | N | 9.716 |